## Calculated conformers (isolated molecules, atoms numbered as in the SMILES, hydrogens last, ±0.4 kJ/mol)

### COC(=O)C/C(=N/CC(F)F)OC

conformer: shape | energy above the lowest (kJ/mol)
1: C1-O2-C3-O4 -1°; O2-C3-C5-C6 -169°; C3-C5-C6-N7 100°; C6-N7-C8-C9 -180°; N7-C8-C9-F10 -173° | 0.00
2: C1-O2-C3-O4 7°; O2-C3-C5-C6 85°; C3-C5-C6-N7 2°; C6-N7-C8-C9 176°; N7-C8-C9-F10 174° | 3.46
3: C1-O2-C3-O4 0°; O2-C3-C5-C6 166°; C3-C5-C6-N7 -101°; C6-N7-C8-C9 -81°; N7-C8-C9-F10 176° | 4.74
4: C1-O2-C3-O4 0°; O2-C3-C5-C6 168°; C3-C5-C6-N7 -100°; C6-N7-C8-C9 81°; N7-C8-C9-F10 64° | 5.77
5: C1-O2-C3-O4 -1°; O2-C3-C5-C6 -160°; C3-C5-C6-N7 99°; C6-N7-C8-C9 -179°; N7-C8-C9-F10 60° | 7.75

### COC(=O)C/C(=N\CC(F)F)OC

1: C1-O2-C3-O4 -1°; O2-C3-C5-C6 163°; C3-C5-C6-N7 82°; C6-N7-C8-C9 105°; N7-C8-C9-F10 173° | 0.00
2: C1-O2-C3-O4 0°; O2-C3-C5-C6 -168°; C3-C5-C6-N7 -73°; C6-N7-C8-C9 -138°; N7-C8-C9-F10 69° | 0.33
3: C1-O2-C3-O4 0°; O2-C3-C5-C6 -176°; C3-C5-C6-N7 -70°; C6-N7-C8-C9 -141°; N7-C8-C9-F10 -173° | 0.34
4: C1-O2-C3-O4 -1°; O2-C3-C5-C6 -60°; C3-C5-C6-N7 -75°; C6-N7-C8-C9 -107°; N7-C8-C9-F10 -173° | 3.09
5: C1-O2-C3-O4 -4°; O2-C3-C5-C6 -62°; C3-C5-C6-N7 -69°; C6-N7-C8-C9 112°; N7-C8-C9-F10 -57° | 5.92